# Computed bonds broken and formed (isolated molecules, 298.15 K, bond dissociation enthalpies in kcal/mol, ±0.5 kcal/mol)

C=Cc1cc[nH]n1 + water, O -> C=C(O)c1cc[nH]n1 + hydrogen, [H][H]
Broken: C-H in C=Cc1cc[nH]n1 107.6, O-H in water, O 118.6
Formed: C-O in C=C(O)c1cc[nH]n1 109.5, H-H in hydrogen, [H][H] 104.1
ΔH = 226.2 - 213.6 = 12.6 kcal/mol